Bonds broken and formed, calculated (gas phase, 298.15 K, bond dissociation enthalpies in kJ/mol, from a machine-learned potential, ±3 kJ/mol):

C#Cc1ccc2nc(Br)[nH]c2c1 + methane (C) -> propyne (C#CC) + Brc1nc2ccccc2[nH]1: ΔH 22 kJ/mol
  broken: C-C in C#Cc1ccc2nc(Br)[nH]c2c1 586, C-H in methane (C) 438
  formed: C-C in propyne (C#CC) 528, C-H in Brc1nc2ccccc2[nH]1 474

C#Cc1ccc2nc(C(C)=O)[nH]c2c1 + chlorine (ClCl) -> C#Cc1cc(Cl)c2nc(C(C)=O)[nH]c2c1 + hydrogen chloride (Cl): ΔH -116 kJ/mol
  broken: C-H in C#Cc1ccc2nc(C(C)=O)[nH]c2c1 481, Cl-Cl in chlorine (ClCl) 242
  formed: C-Cl in C#Cc1cc(Cl)c2nc(C(C)=O)[nH]c2c1 408, H-Cl in hydrogen chloride (Cl) 431

C#Cc1ccc2nc(C(N)=O)[nH]c2c1 + hydrogen sulfide (S) -> mercaptoacetylene (C#CS) + NC(=O)c1nc2ccccc2[nH]1: ΔH 42 kJ/mol
  broken: C-C in C#Cc1ccc2nc(C(N)=O)[nH]c2c1 586, S-H in hydrogen sulfide (S) 380
  formed: C-S in mercaptoacetylene (C#CS) 450, C-H in NC(=O)c1nc2ccccc2[nH]1 474